Bond strengths (calculated, gas phase, 298.15 K, machine-learned potential, ±2 kJ/mol)

**O=S(=O)(O)CCO**

bond: radicals formed, bond dissociation enthalpy (kJ/mol)
- C-S: O=[S](=O)O + [CH2]CO, 341
- O-S: O=[S](=O)CCO + hydroxyl radical ([OH]), 382
- C-C: [CH2]S(=O)(=O)O + [CH2]O, 387
- C-H: O=S(=O)(O)C[CH]O + hydrogen atom ([H]), 400
- C-O: [CH2]CS(=O)(=O)O + hydroxyl radical ([OH]), 405
- C-H: O=S(=O)(O)[CH]CO + hydrogen atom ([H]), 426
- O-H: [O]CCS(=O)(=O)O + hydrogen atom ([H]), 449
- O-H: [O]S(=O)(=O)CCO + hydrogen atom ([H]), 462

**O=S(=O)(O)CCc1ccccc1**

- C-S: O=[S](=O)O + [CH2]Cc1ccccc1, 341
- C-C: [CH2]S(=O)(=O)O + benzyl radical ([CH2]c1ccccc1), 347
- C-H: O=S(=O)(O)C[CH]c1ccccc1 + hydrogen atom ([H]), 373
- O-S: O=[S](=O)CCc1ccccc1 + hydroxyl radical ([OH]), 381
- C-H: O=S(=O)(O)[CH]Cc1ccccc1 + hydrogen atom ([H]), 423
- C-C: [CH2]CS(=O)(=O)O + phenyl radical ([c]1ccccc1), 439
- O-H: [O]S(=O)(=O)CCc1ccccc1 + hydrogen atom ([H]), 460
- C-H: O=S(=O)(O)CCc1c[c]ccc1 + hydrogen atom ([H]), 473
- C-H: O=S(=O)(O)CCc1cc[c]cc1 + hydrogen atom ([H]), 474
- C-H: O=S(=O)(O)CCc1[c]cccc1 + hydrogen atom ([H]), 476